Computed electron affinities of radicals (gas phase, 298.15 K, from a machine-learned potential, ±0.5 kcal/mol)

radical	anion	electron affinity (kcal/mol)
Cc1ccc(CC([NH])O)cc1	Cc1ccc(CC([NH-])O)cc1	37.0
Cc1ccc(CC(N)[O])cc1	Cc1ccc(CC(N)[O-])cc1	53.6
Cc1ccc(CC([O])[Si](C)(C)C)cc1	Cc1ccc(CC([O-])[Si](C)(C)C)cc1	42.0